# Calculated bonds broken and formed (isolated molecules, 298.15 K, bond dissociation enthalpies in kJ/mol, ±2 kJ/mol)

O=CN1CCC([N+](=O)[O-])CC1 + ammonia, N -> NC(=O)N1CCC([N+](=O)[O-])CC1 + hydrogen, [H][H]
Broken: C-H in O=CN1CCC([N+](=O)[O-])CC1 395.7, N-H in ammonia, N 448.6
Formed: C-N in NC(=O)N1CCC([N+](=O)[O-])CC1 398.4, H-H in hydrogen, [H][H] 435.4
ΔH = 844.3 - 833.8 = 10.5 kJ/mol